# Geometry, calculated (gas phase, Å, at the energy minimum)

32
C14H13N5
N -1.6444 -2.0384 -3.8104
H 3.4521 0.6094 0.3128
H -0.3425 -3.7323 -2.3037
C -0.2338 -2.7024 -1.9848
C 1.5113 -0.9795 0.6893
C 2.8556 1.0662 1.0973
N -0.0961 2.5118 3.6423
N -1.3723 0.6635 -2.9658
H -0.8185 -0.7422 1.6811
C 0.6373 -1.1547 -0.5312
H 3.4190 1.0252 2.0359
H 1.1494 -1.6620 1.4641
C -0.8974 -1.6934 -2.7272
H 1.7262 2.5716 2.7195
H -1.9611 2.2856 4.4833
C -1.5294 0.6792 3.1125
C 0.8069 2.0096 2.8025
N 0.5016 -2.4529 -0.9304
H 0.1603 0.9136 -0.8155
C 0.0402 -0.0998 -1.1696
H 2.5145 -1.3201 0.4333
H -2.4748 0.1775 3.2616
H -2.8258 -1.2723 -5.3000
C 0.6232 0.8308 2.0562
H 2.7070 2.1133 0.8338
N 1.5884 0.3739 1.1791
C -1.2468 1.8551 3.7949
C -2.0862 0.3086 -4.0053
C -2.2231 -1.0405 -4.4311
C -0.7565 -0.3586 -2.3042
C -0.5949 0.1590 2.2329
H -2.5894 1.0955 -4.5531

Structure: CN(Cc1cc2nccnc2cn1)c1cccnc1

49
C19H27N3
H 1.7051 -2.2631 3.6378
N -2.0747 0.4618 -0.4524
C -3.2412 1.6204 1.3345
H -3.0637 -0.7699 -2.6933
C -1.8701 1.3055 0.7421
C 2.3628 -0.9772 0.5534
H -3.7880 0.6970 1.5244
H -1.0184 3.1975 1.3462
H -1.3326 -3.2859 -0.3885
C 0.7243 -1.8468 -1.1984
H -0.0514 0.3257 1.4343
N -1.1226 0.0114 -2.5602
H 2.2251 -0.2924 -2.7725
C -1.0640 0.5271 1.7763
C 3.4890 -0.1796 0.8902
C -1.1420 2.6196 0.4301
C 2.2008 -1.6890 2.8676
N -0.5404 -1.3783 -0.6315
C 4.1388 0.5736 -0.1194
H 4.9958 1.1773 0.1496
H 4.1914 1.1012 -2.1824
H -2.5280 -1.9859 -0.5124
H -1.6993 3.2357 -0.2754
C 1.9066 -1.0043 -0.7994
H -1.5399 -0.4297 1.9869
H -3.1205 2.1546 2.2767
H -0.6506 0.8247 -2.9343
H 0.8529 -2.3072 1.3389
C 3.9468 -0.1555 2.2314
H 0.6688 -1.8894 -2.2942
H -4.0031 0.8792 -1.2018
H -0.1470 2.4384 0.0222
C -0.8673 -0.0426 -1.1112
H -2.7821 2.0777 -1.6673
C -2.5687 0.2006 -2.7029
C 3.3189 -0.8936 3.2002
C 2.5721 -0.2633 -1.7470
H -1.0031 1.1070 2.6979
C -1.5823 -2.3561 -0.8997
H -1.6883 -2.5730 -1.9717
H 3.6758 -0.8679 4.2203
C 1.7324 -1.7282 1.5792
H 4.8047 0.4575 2.4758
H -3.8362 2.2472 0.6707
H 0.0108 0.5698 -0.8969
C 3.6910 0.5306 -1.4126
C -2.9573 1.0092 -1.4780
H -2.8036 0.6976 -3.6412
H 0.8722 -2.8689 -0.8424

Structure: CN(Cc1cccc2ccccc12)[C@H]1NCCN1C(C)(C)C

42
C16H24N2
N -0.3345 -0.4931 -0.4805
H -1.7700 -2.4587 0.6275
H 3.3990 3.3572 2.9292
H 0.9121 3.6044 3.2581
H 0.3353 3.3444 0.8624
H 1.4162 1.9159 3.3154
H -2.5091 -4.8216 0.5380
H -0.1157 1.4809 -1.1971
H 0.7226 -2.1295 -1.2169
C 0.9820 1.3154 0.6585
H 2.6103 4.1112 1.5580
H -1.9304 2.2761 0.0025
N -0.9436 2.0508 1.8327
H 1.2322 -0.5816 -1.9199
C -1.9792 -2.9319 -0.3222
H -2.1548 0.6981 0.7626
H -0.8864 1.3010 2.5147
C 0.8941 -1.0776 -0.9962
C -0.2061 0.9435 -0.2361
H -2.9495 -5.8993 -1.6468
C -2.6352 -4.8661 -1.6051
H -2.2803 -0.1519 -1.1265
H 1.1512 0.4732 1.3426
C -2.4694 -4.1383 -2.7767
H 4.2258 2.4439 0.7638
H -1.1374 -0.3954 -2.4404
C -2.3860 -4.2590 -0.3770
C -2.0577 -2.8095 -2.7185
C -1.8143 -2.1933 -1.4943
C 3.2753 2.1023 1.1762
C -1.4145 -0.7413 -1.4305
H -2.6550 -4.6029 -3.7351
H -1.9222 -2.2466 -3.6334
C 2.7038 3.1712 2.1096
H 2.7427 0.9505 -0.5765
H 2.1475 2.6014 -0.6012
C 2.3096 1.7335 0.0461
C 0.4177 2.4563 1.5043
C 1.3277 2.7910 2.6626
H 3.4907 1.2005 1.7574
C -1.4312 1.4858 0.5644
H 1.6866 -1.0114 -0.2555

Structure: CN(Cc1ccccc1)[C@H]1CN[C@H]2CCCC[C@H]12

42
C16H24N2
H -5.3044 2.9631 -2.6617
H 3.9621 -2.5579 0.9053
H 1.2818 -3.7786 1.6871
H -0.2871 2.7982 0.3390
C 2.1277 -3.6739 1.0051
C -4.4176 2.7494 -2.0821
H 0.9620 -4.0912 -0.7674
H 1.6362 1.2127 0.7748
H -0.3412 1.4762 -2.2556
N -0.1224 0.7799 -0.2990
H 0.3308 0.7813 2.6997
H -4.7832 0.6346 -2.0026
H -3.7819 4.7970 -1.9956
H 3.2029 -0.4616 1.6956
C -2.1214 2.1923 -0.5847
H 2.4533 -3.2155 -1.0724
H 2.6492 -4.6319 0.9796
C 2.4205 -1.2106 1.5062
C 1.6099 -3.3039 -0.3791
C -4.1231 1.4395 -1.7109
H -1.2233 1.6131 1.2506
C 3.0619 -2.5903 1.5268
C 1.7323 -0.8485 0.1892
H 1.1599 2.0083 -1.4698
H -2.7416 0.1473 -0.6858
H 3.3893 -2.8177 2.5440
H 0.9796 0.3309 -2.0242
C -2.4193 3.4974 -0.9643
C 0.3906 -0.0561 2.0033
H 0.4493 -1.7246 -1.3057
H -1.7497 4.2995 -0.6805
C 0.9241 0.3792 0.6282
C 0.4527 1.1703 -1.5776
H -0.6151 -0.4700 1.8887
N 1.3208 -1.0941 2.4743
H -0.0132 -2.1011 0.3363
H 2.4827 -0.5953 -0.5630
C 0.8480 -1.9846 -0.3247
C -3.5638 3.7784 -1.7065
C -0.9018 1.8865 0.2454
C -2.9841 1.1635 -0.9659
H 1.6666 -0.8914 3.3997

Structure: CN(Cc1ccccc1)[C@H]1CN[C@H]2CCCC[C@@H]12

36
C12H12BN5O5S
O 0.8834 -3.7197 3.1982
O 0.3573 -2.5456 1.2456
C 0.1423 2.3202 -1.7058
C 0.7619 1.3085 -0.9651
C -2.0576 -0.9162 -0.2111
C 2.4908 5.0952 -1.4850
N -2.1489 1.8446 -2.8431
H -1.8657 0.6238 1.8790
C 0.1228 -0.0337 -0.7501
H 2.2017 -2.7629 2.0441
O 1.9881 5.9825 -2.1053
C 1.8506 3.7300 -1.3138
N 2.5431 2.8518 -0.5878
S -4.1378 -2.1192 -0.9233
C -1.9666 -2.2846 0.1994
N 0.6715 3.5289 -1.8908
C -0.9009 0.4568 1.4062
B -0.8476 -3.0946 0.9476
N -1.1162 0.1282 0.0001
H -3.5700 0.2417 -1.3056
H -0.3636 -0.3269 1.9481
H -0.3307 1.3837 1.4714
H 2.5467 0.9331 0.1731
O 3.6735 5.2028 -0.8694
H 0.1945 -4.3830 3.0963
H -0.1288 -0.4694 -1.7181
C 1.9919 1.6493 -0.4200
H -1.9802 -4.6375 0.9746
C 1.3082 -3.3668 1.9291
H 1.5090 -4.2423 1.3109
N -3.0288 -3.0244 -0.1220
O -1.1019 -4.3891 1.2875
H 0.8343 -0.7032 -0.2531
C -1.1369 2.0752 -2.3326
H 3.8535 4.3509 -0.4415
C -3.2429 -0.6876 -0.8676

Structure: CN(Cc1cnc(C(=O)O)nc1C#N)c1csnc1B(O)OCO

46
C14H22N8S2
H -3.7092 -2.9148 0.6693
H 1.5990 4.3395 -2.2369
C -1.5365 -0.5865 1.9843
H 0.9517 1.6860 -5.0202
C -2.8269 -1.2144 3.9165
H 0.1517 0.9884 -3.7650
C -2.8603 -3.9060 2.3825
S 0.5832 0.1953 -1.1214
N -2.1885 -1.5745 2.6660
H -5.6979 -6.3014 1.8831
C 0.9600 1.9540 -1.2463
C 2.0710 2.4359 -0.2820
H 2.5109 3.8822 -3.6836
N 1.0108 0.9725 -4.3084
H 2.4714 0.3653 -3.1237
C -4.8794 -5.6098 2.0297
N -1.6157 0.6746 2.3677
C -3.7870 -3.7508 1.3544
H 4.5703 2.4893 -3.4818
C -1.7176 -2.9452 2.5589
H 4.8787 3.1080 -0.6369
N -4.0659 -5.8598 3.0517
H -3.4957 -2.0222 4.2067
C 4.2881 3.1160 -1.5553
H 3.9245 4.1420 -1.6917
C 3.1118 2.1871 -1.3896
H -3.4009 -0.3028 3.7846
N -0.8259 -0.9079 0.8521
H 0.0272 2.5186 -1.2694
S -0.7956 1.5831 1.2583
H 2.1867 1.8818 0.6457
N 5.1277 2.6347 -2.6488
C -3.0595 -4.9959 3.2151
C 1.9669 2.2148 -2.4332
C 1.6986 3.5886 -3.0194
H 0.7698 3.5815 -3.5891
N 2.1439 1.2475 -3.4939
H 5.8514 3.3021 -2.8761
N -4.7989 -4.5948 1.1650
H 1.9532 3.4957 -0.0538
C -0.3534 0.1962 0.3378
H 3.4832 1.1616 -1.3167
H -2.3898 -5.1852 4.0469
H -2.0938 -1.0503 4.7118
H -1.0496 -2.9992 1.7032
H -1.1440 -3.2211 3.4517

Structure: CN(Cc1cncnc1)c1nsc(S[C@H]2C[C@H](CN)[C@@]2(C)NN)n1